# Conformers, computed (isolated molecules, atoms numbered as in the SMILES, hydrogens last, ±0.4 kJ/mol)

## COC(=O)[C@](N)(OC)c1nc(C)nnc1C

conformer: shape | energy above the lowest (kJ/mol)
1: C1-O2-C3-O4 2°; O2-C3-C5-N6 -162°; C3-C5-N6-H20 -26°; C3-C5-O7-C8 169°; C3-C5-C9-N10 -94°; hydrogen bond N6-H···N10 2.12 Å | 0.00
2: C1-O2-C3-O4 -1°; O2-C3-C5-N6 168°; C3-C5-N6-H20 15°; C3-C5-O7-C8 63°; C3-C5-C9-N10 -93°; hydrogen bond N6-H···O4 2.12 Å | 3.03
3: C1-O2-C3-O4 0°; O2-C3-C5-N6 -48°; C3-C5-N6-H20 48°; C3-C5-O7-C8 67°; C3-C5-C9-N10 -107° | 3.05
4: C1-O2-C3-O4 1°; O2-C3-C5-N6 72°; C3-C5-N6-H20 153°; C3-C5-O7-C8 -178°; C3-C5-C9-N10 -127° | 4.66
5: C1-O2-C3-O4 -2°; O2-C3-C5-N6 -85°; C3-C5-N6-H20 156°; C3-C5-O7-C8 178°; C3-C5-C9-N10 -131° | 5.32

## CCc1ccnc(CC)c1

1: C1-C2-C3-C4 -92°; N6-C7-C8-C9 70° | 0.00
2: C1-C2-C3-C4 84°; N6-C7-C8-C9 69° | 0.03
3: C1-C2-C3-C4 83°; N6-C7-C8-C9 -75° | 0.07
4: C1-C2-C3-C4 82°; N6-C7-C8-C9 81° | 0.28
5: C1-C2-C3-C4 -174°; N6-C7-C8-C9 74° | 2.74

## C1C[C@H]2CCS[C@H](O[C@H]3CO3)[C@H]2CNCN1

1: S6-C7-O8-C9 52°; C7-O8-C9-C10 -173°; C2 on C3 equatorial; O8 on C7 axial; C13 on C12 axial | 0.00
2: S6-C7-O8-C9 72°; C7-O8-C9-C10 102°; C2 on C3 equatorial; O8 on C7 axial; C13 on C12 axial | 4.13
3: S6-C7-O8-C9 162°; C7-O8-C9-C10 -136°; C2 on C3 equatorial; O8 on C7 axial; C13 on C12 axial | 6.55
4: S6-C7-O8-C9 -65°; C7-O8-C9-C10 -162°; C2 on C3 axial; O8 on C7 equatorial; C13 on C12 equatorial | 11.61
5: S6-C7-O8-C9 160°; C7-O8-C9-C10 107°; C2 on C3 equatorial; O8 on C7 axial; C13 on C12 axial | 13.78

## C1C[C@H]2CCS[C@@H](O[C@H]3CO3)[C@H]2CNCN1

1: S6-C7-O8-C9 -77°; C7-O8-C9-C10 -147°; C2 on C3 equatorial; O8 on C7 equatorial; C13 on C12 axial | 0.00
2: S6-C7-O8-C9 -157°; C7-O8-C9-C10 -161°; C2 on C3 equatorial; O8 on C7 equatorial; C13 on C12 axial | 9.69
3: S6-C7-O8-C9 -78°; C7-O8-C9-C10 -150°; C2 on C3 equatorial; O8 on C7 equatorial; C13 on C12 axial | 11.95
4: S6-C7-O8-C9 -155°; C7-O8-C9-C10 -161°; C2 on C3 equatorial; O8 on C7 equatorial; C13 on C12 axial | 13.39
5: S6-C7-O8-C9 -73°; C7-O8-C9-C10 -145° | 13.84

## C1C[C@H]2CCS[C@@H](O[C@@H]3CO3)[C@H]2CNCN1

1: S6-C7-O8-C9 -68°; C7-O8-C9-C10 165°; C2 on C3 equatorial; O8 on C7 equatorial; C13 on C12 axial | 0.00
2: S6-C7-O8-C9 -71°; C7-O8-C9-C10 164°; C2 on C3 equatorial; O8 on C7 equatorial; C13 on C12 axial | 3.44
3: S6-C7-O8-C9 -157°; C7-O8-C9-C10 142°; C2 on C3 equatorial; O8 on C7 equatorial; C13 on C12 axial | 4.27
4: S6-C7-O8-C9 -125°; C7-O8-C9-C10 151°; C2 on C3 equatorial; O8 on C7 equatorial; C13 on C12 axial | 6.32
5: S6-C7-O8-C9 -160°; C7-O8-C9-C10 141°; C2 on C3 equatorial; O8 on C7 equatorial; C13 on C12 axial | 8.59

## CCN([C@H]1[C@H](NC)[C@H](C)[C@H](C(F)F)O[C@@H]1N)[C@H](C)O

1: C1-C2-N3-C4 -65°; C2-N3-C4-C5 117°; C4-C5-N6-C7 -179°; C8-C10-C11-F12 56°; O14-C15-N16-H38 -176°; N3 on C4 equatorial; N6 on C5 equatorial; C9 on C8 axial; C11 on C10 equatorial; N16 on C15 equatorial; hydrogen bond O19-H···N6 1.88 Å | 0.00
2: C1-C2-N3-C4 78°; C2-N3-C4-C5 100°; C4-C5-N6-C7 -66°; C8-C10-C11-F12 167°; O14-C15-N16-H38 -174°; N3 on C4 equatorial; N6 on C5 equatorial; C9 on C8 axial; C11 on C10 equatorial; N16 on C15 equatorial; hydrogen bond O19-H···N6 1.90 Å | 9.73
3: C1-C2-N3-C4 -66°; C2-N3-C4-C5 117°; C4-C5-N6-C7 -179°; C8-C10-C11-F12 166°; O14-C15-N16-H38 -172°; N3 on C4 equatorial; N6 on C5 equatorial; C9 on C8 axial; C11 on C10 equatorial; N16 on C15 equatorial; hydrogen bond O19-H···N6 1.88 Å | 12.35
4: C1-C2-N3-C4 -74°; C2-N3-C4-C5 131°; C4-C5-N6-C7 93°; C8-C10-C11-F12 55°; O14-C15-N16-H38 -58°; N3 on C4 equatorial; N6 on C5 equatorial; C9 on C8 axial; C11 on C10 equatorial; N16 on C15 equatorial | 21.28
5: C1-C2-N3-C4 68°; C2-N3-C4-C5 120°; C4-C5-N6-C7 -61°; C8-C10-C11-F12 167°; O14-C15-N16-H38 -65°; N3 on C4 equatorial; N6 on C5 equatorial; C9 on C8 axial; C11 on C10 equatorial; N16 on C15 equatorial; hydrogen bond O19-H···N16 1.91 Å | 24.87